# Tautomers (calculated, isolated molecules, 298.15 K, ±0.4 kcal/mol)

tautomer A	tautomer B	ΔH (A to B) (kcal/mol)	ΔG (A to B) (kcal/mol)
CC(CN)C(=O)O	CC(CN)=C(O)O	20.7	20.2
CC(CP(C)C)C(=O)O	CC(CP(C)C)=C(O)O	21.5	21.5
CC(Cl)C(=O)O	CC(Cl)=C(O)O	20.9	20.5
CC(S)C(=O)O	CC(=S)C(O)O	23.5	23.3
CC(S)C(=O)O	CC(S)=C(O)O	19.1	19.1
CC(S)C(=O)O	C=C(S)C(O)O	25.7	26.0
CCCC(C)C(=O)O	CCCC(C)=C(O)O	25.4	24.9
CCCC(O)C(=O)O	CCC=C(O)C(O)O	24.0	23.7
CCCC(O)C(=O)O	CCCC(=O)C(O)O	14.2	13.8
CCCC(O)C(=O)O	CCCC(O)=C(O)O	25.6	24.7
CN(C)CC(F)C(=O)O	CN(C)CC(F)=C(O)O	21.6	21.5
CN(C)CCC(=O)O	CN(C)CC=C(O)O	19.7	19.7